Distorted molecules: calculated positions (Å) and forces (eV/Å, ±0.009); atoms in the order of the SMILES, hydrogens last

## C[S@](=O)CC(=O)O

Energy above the relaxed shape: 1.99 eV

atom x y z Fx Fy Fz
C1 0.98 -0.11 -1.41 -0.26 0.03 -0.05
S2 1.05 0.90 0.08 0.40 -0.74 0.98
O3 1.68 0.05 1.13 1.53 -0.25 0.06
C4 -0.56 0.72 0.70 -4.21 4.60 -7.45
C5 -1.30 -0.52 0.66 0.29 -2.12 1.60
O6 -2.39 -0.81 0.25 0.42 0.65 -0.19
O7 -0.54 -1.37 1.34 -0.02 -1.70 0.25
H8 0.40 0.42 -2.16 0.01 -0.02 -0.01
H9 0.54 -1.07 -1.17 0.02 -0.02 0.01
H10 2.01 -0.23 -1.74 0.01 0.04 0.07
H11 -1.27 1.39 -0.33 1.86 -1.45 2.50
H12 -0.81 1.45 1.39 -0.08 1.07 2.19
H13 0.36 -0.98 1.49 0.02 -0.13 0.04

Bond to hydrogen, length, relaxed length, force on H away from its neighbour:
C1–H8 1.09 1.09 -0.01
C1–H9 1.08 1.08 0.01
C1–H10 1.09 1.09 -0.02
C4–H11 1.42 1.09 -3.43
C4–H12 1.04 1.09 2.23
O7–H13 0.99 0.99 -0.03

## C=C[C@H](S/C=C\C(=C)C)C(C)C

Energy above the relaxed shape: 4.48 eV

atom x y z Fx Fy Fz
C1 2.37 0.69 1.76 5.10 2.38 0.89
C2 1.10 0.88 1.59 -1.51 -2.97 -0.79
C3 0.34 -0.32 1.27 -2.40 -3.63 -1.66
S4 -0.59 -0.23 -0.40 1.13 0.63 0.85
C5 0.83 -0.02 -1.39 1.23 -1.07 0.91
C6 0.92 -0.02 -2.72 5.07 1.22 -0.78
C7 -0.01 0.21 -3.69 -6.80 0.70 -4.84
C8 0.13 0.30 -5.08 8.83 -0.72 6.56
C9 -1.58 0.17 -3.30 1.62 3.78 0.83
C10 -0.81 -0.75 2.21 -0.46 -0.92 1.77
C11 -0.12 -1.27 3.50 -3.65 1.14 2.62
C12 -1.84 0.36 2.64 9.21 5.63 -8.46
H13 2.97 1.67 2.01 -0.71 -2.20 -0.42
H14 2.97 -0.26 1.64 -1.26 1.36 0.25
H15 0.54 1.75 1.62 -0.46 1.91 0.29
H16 0.93 -1.32 1.10 -0.45 2.23 0.50
H17 1.84 -0.14 -0.91 -1.39 0.27 0.08
H18 2.03 0.09 -3.16 -2.24 -0.55 1.12
H19 -0.55 0.39 -5.78 -3.51 0.57 -3.31
H20 1.35 0.28 -5.30 -3.37 0.00 -0.35
H21 -2.23 0.43 -4.13 0.17 -0.76 -0.27
H22 -1.96 0.88 -2.47 1.22 -0.57 -1.16
H23 -1.64 -0.72 -2.83 -1.17 -3.07 0.69
H24 -1.39 -1.65 1.82 0.79 1.30 -0.11
H25 -0.88 -1.67 4.40 1.68 1.04 -2.55
H26 0.38 -0.42 3.95 0.29 0.31 0.31
H27 0.58 -2.01 3.39 1.60 -1.91 -0.66
H28 -2.42 0.01 3.25 -6.60 -3.32 6.76
H29 -2.28 0.74 1.67 -0.10 -0.42 1.32
H30 -1.18 1.31 3.02 -1.86 -2.38 -0.41

Bond to hydrogen, length, relaxed length, force on H away from its neighbour:
C1–H13 1.18 1.08 -2.28
C1–H14 1.13 1.09 -1.84
C2–H15 1.04 1.09 1.86
C3–H16 1.17 1.09 -2.20
C5–H17 1.12 1.09 -1.24
C6–H18 1.20 1.08 -2.54
C8–H19 0.98 1.08 4.85
C8–H20 1.24 1.09 -3.25
C9–H21 1.09 1.08 -0.08
C9–H22 1.16 1.09 -1.58
C9–H23 1.01 1.09 3.10
C10–H24 1.14 1.09 -1.39
C11–H25 1.24 1.09 -3.21
C11–H26 1.08 1.09 0.51
C11–H27 1.02 1.09 2.54
C12–H28 0.91 1.09 10.00
C12–H29 1.13 1.09 -1.23
C12–H30 1.22 1.10 -2.99

## Clc1ccc(-c2ccccn2)cc1

Energy above the relaxed shape: 3.30 eV

atom x y z Fx Fy Fz
Cl1 -1.96 4.80 -0.05 0.06 -0.14 -0.01
C2 -1.30 3.17 -0.05 -1.07 3.22 -0.65
C3 -0.20 2.95 -0.80 3.22 -3.84 0.59
C4 0.44 1.64 -0.66 -5.38 1.42 1.29
C5 -0.35 0.64 0.06 6.90 -1.20 -3.42
C6 0.23 -0.80 0.13 2.67 4.82 -7.71
C7 1.09 -1.23 -0.97 -1.54 -6.13 6.91
C8 1.62 -2.65 -0.79 -1.05 8.45 -4.61
C9 1.18 -3.34 0.17 -1.82 -6.53 8.70
C10 0.34 -2.79 1.23 1.99 1.96 -4.28
N11 -0.01 -1.51 1.09 -2.74 -4.54 6.78
C12 -1.44 0.99 0.65 -4.42 -3.30 4.70
C13 -1.94 2.24 0.66 -3.53 0.56 1.96
H14 0.37 3.70 -1.26 0.23 1.04 -0.69
H15 1.29 1.42 -1.18 2.05 -0.52 -0.98
H16 1.37 -0.70 -1.72 1.47 3.19 -4.48
H17 2.18 -2.97 -1.57 1.84 -1.19 -1.78
H18 1.60 -4.41 0.47 -0.99 2.19 -1.24
H19 0.03 -3.30 2.06 -0.53 -1.10 1.65
H20 -1.94 0.17 1.36 0.94 1.74 -1.77
H21 -2.91 2.45 1.23 1.69 -0.12 -0.95

Bond to hydrogen, length, relaxed length, force on H away from its neighbour:
C3–H14 1.05 1.07 1.17
C4–H15 1.02 1.08 2.32
C7–H16 0.96 1.08 5.69
C8–H17 1.01 1.08 2.77
C9–H18 1.19 1.08 -2.64
C10–H19 1.02 1.08 2.05
C12–H20 1.19 1.08 -2.64
C13–H21 1.14 1.08 -1.93